Conformers, calculated (isolated molecules, atoms numbered as in the SMILES, hydrogens last, ±0.1 kcal/mol)

CP(C)[C@@H]1CCCC[C@H](NS(=O)(=O)[C@@H]2CCCOC2)C1

| conformer | shape | energy above the lowest (kcal/mol) |
| --- | --- | --- |
| 1 | C1-P2-C4-C5 49°; C8-C9-N10-S11 80°; C9-N10-S11-O12 -142°; N10-S11-C14-C15 -60°; S11 on C14 equatorial | 0.00 |
| 2 | C1-P2-C4-C5 -67°; C8-C9-N10-S11 153°; C9-N10-S11-O12 -121°; N10-S11-C14-C15 -65°; S11 on C14 equatorial | 0.15 |
| 3 | C1-P2-C4-C5 -66°; C8-C9-N10-S11 154°; C9-N10-S11-O12 -121°; N10-S11-C14-C15 60°; S11 on C14 equatorial | 0.27 |
| 4 | C1-P2-C4-C5 50°; C8-C9-N10-S11 134°; C9-N10-S11-O12 -153°; N10-S11-C14-C15 -178°; S11 on C14 equatorial | 1.09 |
| 5 | C1-P2-C4-C5 -160°; C8-C9-N10-S11 91°; C9-N10-S11-O12 -25°; N10-S11-C14-C15 179° | 3.11 |

CP(C)[C@@H]1CCCC[C@H](NS(=O)(=O)[C@H]2CCCOC2)C1

| conformer | shape | energy above the lowest (kcal/mol) |
| --- | --- | --- |
| 1 | C1-P2-C4-C5 -70°; C8-C9-N10-S11 82°; C9-N10-S11-O12 -9°; N10-S11-C14-C15 177°; S11 on C14 equatorial | 0.00 |
| 2 | C1-P2-C4-C5 -163°; C8-C9-N10-S11 82°; C9-N10-S11-O12 -21°; N10-S11-C14-C15 65°; S11 on C14 equatorial | 0.01 |
| 3 | C1-P2-C4-C5 -71°; C8-C9-N10-S11 150°; C9-N10-S11-O12 142°; N10-S11-C14-C15 62°; S11 on C14 equatorial | 0.10 |
| 4 | C1-P2-C4-C5 177°; C8-C9-N10-S11 75°; C9-N10-S11-O12 140°; N10-S11-C14-C15 175°; S11 on C14 equatorial | 1.31 |
| 5 | C1-P2-C4-C5 59°; C8-C9-N10-S11 89°; C9-N10-S11-O12 -12°; N10-S11-C14-C15 178°; S11 on C14 equatorial | 1.55 |

NC/N=C/S

| conformer | shape | energy above the lowest (kcal/mol) |
| --- | --- | --- |
| 1 | H6-N1-C2-N3 -58°; N1-C2-N3-C4 -123°; N3-C4-S5-H11 1° | 0.00 |
| 2 | H6-N1-C2-N3 -57°; N1-C2-N3-C4 -124°; N3-C4-S5-H11 -179° | 0.82 |
| 3 | H6-N1-C2-N3 58°; N1-C2-N3-C4 117°; N3-C4-S5-H11 0° | 2.52 |
| 4 | H6-N1-C2-N3 56°; N1-C2-N3-C4 118°; N3-C4-S5-H11 179° | 3.34 |

NC/N=C\S

| conformer | shape | energy above the lowest (kcal/mol) |
| --- | --- | --- |
| 1 | H6-N1-C2-N3 58°; N1-C2-N3-C4 179°; N3-C4-S5-H11 -180° | 0.00 |
| 2 | H6-N1-C2-N3 57°; N1-C2-N3-C4 179°; N3-C4-S5-H11 1° | 0.75 |
| 3 | H6-N1-C2-N3 55°; N1-C2-N3-C4 68°; N3-C4-S5-H11 -23° | 1.97 |
| 4 | H6-N1-C2-N3 -57°; N1-C2-N3-C4 81°; N3-C4-S5-H11 2° | 2.20 |
| 5 | H6-N1-C2-N3 174°; N1-C2-N3-C4 170°; N3-C4-S5-H11 -180° | 2.51 |